# Deprotonation enthalpies, computed (gas phase, 298.15 K, ±2 kJ/mol)

## COCCC(=O)OP(=O)(O)O

ion formed: atom, deprotonation enthalpy (kJ/mol)
COCCC(=O)OP(=O)([O-])O: O, 1343

## NC(C[N+](=O)[O-])C(=O)NCC1CC1

NC([CH-][N+](=O)[O-])C(=O)NCC1CC1: C, 1428
NC(C[N+](=O)[O-])C(=O)[N-]CC1CC1: N, 1466
N[C-](C[N+](=O)[O-])C(=O)NCC1CC1: C, 1499
[NH-]C(C[N+](=O)[O-])C(=O)NCC1CC1: N, 1539

## COCNC(=O)C(C)N

COC[N-]C(=O)C(C)N: N, 1482
COCNC(=O)[C-](C)N: C, 1561
COCNC(=O)C(C)[NH-]: N, 1574

## [N-]=[N+]=NC=CN

[N-]=[N+]=NC=C[NH-]: N, 1521

## CC(=O)C1CCN(C(C)C)CC1

[CH2-]C(=O)C1CCN(C(C)C)CC1: C, 1529
CC(=O)[C-]1CCN(C(C)C)CC1: C, 1535